Reaction enthalpies from bond strengths, calculated (isolated molecules, 298.15 K, bond dissociation enthalpies in kJ/mol, ±2 kJ/mol)

NC(=O)c1ccc(C2CC2)s1 + Cl (hydrogen chloride) → NC(=O)c1sc(C2CC2)cc1Cl + [H][H] (hydrogen)
Broken: C-H in NC(=O)c1ccc(C2CC2)s1 477.9, Cl-H in Cl (hydrogen chloride) 431.1
Formed: C-Cl in NC(=O)c1sc(C2CC2)cc1Cl 408.9, H-H in [H][H] (hydrogen) 435.4
ΔH = 909.0 - 844.3 = 64.7 kJ/mol

CP(C)COC(=N)CP(C)C + N (ammonia) → CP(C)N + CC(=N)OCP(C)C
Broken: P-C in CP(C)COC(=N)CP(C)C 277.5, N-H in N (ammonia) 448.6
Formed: P-N in CP(C)N 342.8, C-H in CC(=N)OCP(C)C 402.7
ΔH = 726.1 - 745.5 = -19.4 kJ/mol

CC(=O)CC(=S)OCc1ccc(C)cc1 + F (hydrogen fluoride) → CC(=O)CC(=S)OCF + Cc1ccccc1 (toluene)
Broken: C-C in CC(=O)CC(=S)OCc1ccc(C)cc1 430.9, F-H in F (hydrogen fluoride) 570.3
Formed: C-F in CC(=O)CC(=S)OCF 476.6, C-H in Cc1ccccc1 (toluene) 472.4
ΔH = 1001.2 - 949.0 = 52.2 kJ/mol